Calculated enthalpies of isomers (isolated molecules, 298.15 K):

C11H16OSi (±1 kJ/mol)

isomer: ΔH relative to the lowest isomer listed (kJ/mol)
C[Si](C)(C)O/C=C\c1ccccc1: 0
C[Si](C)(C)O/C=C/c1ccccc1: 4

C6H8O2 (±0.8 kJ/mol)

C1=C[C@@H]([C@@H]2CO2)CO1: 0
C1=C[C@@H]([C@H]2CO2)CO1: 0

C8H11Br (±1.7 kJ/mol)

CC/C=C/C=C/C=C\Br: 0
C=C(Br)/C=C/C1CCC1: 41
Br/C=C\C=C\C1CCC1: 43
C#C[C@@H](Br)CCC(=C)C: 83
C#CCC[C@@H](Br)CC=C: 83
C#CCC[C@@H](Br)C1CC1: 103